Enthalpies of homolysis (calculated, gas phase, 298.15 K, from a machine-learned potential, ±0.02 eV)

**CN(C)C(C)(C)CF**

{"bond": "C-N", "radicals_formed": "[CH3] (methyl radical) + C[N]C(C)(C)CF", "enthalpy_of_homolysis_ev": 3.259}
{"bond": "C-N", "radicals_formed": "C[N]C + C[C](C)CF", "enthalpy_of_homolysis_ev": 3.212}
{"bond": "C-C", "radicals_formed": "C[C](CF)N(C)C + [CH3] (methyl radical)", "enthalpy_of_homolysis_ev": 3.395}
{"bond": "C-C", "radicals_formed": "C[C](C)N(C)C + [CH2]F", "enthalpy_of_homolysis_ev": 3.563}
{"bond": "C-F", "radicals_formed": "[CH2]C(C)(C)N(C)C + [F] (fluorine atom)", "enthalpy_of_homolysis_ev": 4.876}
{"bond": "C-H", "radicals_formed": "[CH2]N(C)C(C)(C)CF + [H] (hydrogen atom)", "enthalpy_of_homolysis_ev": 3.981}
{"bond": "C-H", "radicals_formed": "[CH2]C(C)(CF)N(C)C + [H] (hydrogen atom)", "enthalpy_of_homolysis_ev": 4.436}
{"bond": "C-H", "radicals_formed": "CN(C)C(C)(C)[CH]F + [H] (hydrogen atom)", "enthalpy_of_homolysis_ev": 4.295}

**CN(C)CC(C)(C)Br**

{"bond": "C-N", "radicals_formed": "[CH3] (methyl radical) + C[N]CC(C)(C)Br", "enthalpy_of_homolysis_ev": 3.302}
{"bond": "C-N", "radicals_formed": "C[N]C + [CH2]C(C)(C)Br", "enthalpy_of_homolysis_ev": 3.300}
{"bond": "C-C", "radicals_formed": "[CH2]N(C)C + C[C](C)Br", "enthalpy_of_homolysis_ev": 3.404}
{"bond": "C-C", "radicals_formed": "C[C](Br)CN(C)C + [CH3] (methyl radical)", "enthalpy_of_homolysis_ev": 3.770}
{"bond": "C-Br", "radicals_formed": "C[C](C)CN(C)C + [Br] (bromine atom)", "enthalpy_of_homolysis_ev": 3.004}
{"bond": "C-H", "radicals_formed": "[CH2]N(C)CC(C)(C)Br + [H] (hydrogen atom)", "enthalpy_of_homolysis_ev": 3.977}
{"bond": "C-H", "radicals_formed": "CN(C)[CH]C(C)(C)Br + [H] (hydrogen atom)", "enthalpy_of_homolysis_ev": 4.193}
{"bond": "C-H", "radicals_formed": "[CH2]C(C)(Br)CN(C)C + [H] (hydrogen atom)", "enthalpy_of_homolysis_ev": 4.356}

**CN(C)CC(C)(C)C**

{"bond": "C-N", "radicals_formed": "[CH3] (methyl radical) + C[N]CC(C)(C)C", "enthalpy_of_homolysis_ev": 3.274}
{"bond": "C-N", "radicals_formed": "C[N]C + [CH2]C(C)(C)C", "enthalpy_of_homolysis_ev": 3.387}
{"bond": "C-C", "radicals_formed": "[CH2]N(C)C + C[C](C)C (tert-butyl radical)", "enthalpy_of_homolysis_ev": 3.329}
{"bond": "C-C", "radicals_formed": "C[C](C)CN(C)C + [CH3] (methyl radical)", "enthalpy_of_homolysis_ev": 3.689}
{"bond": "C-H", "radicals_formed": "[CH2]N(C)CC(C)(C)C + [H] (hydrogen atom)", "enthalpy_of_homolysis_ev": 3.953}
{"bond": "C-H", "radicals_formed": "CN(C)[CH]C(C)(C)C + [H] (hydrogen atom)", "enthalpy_of_homolysis_ev": 4.077}
{"bond": "C-H", "radicals_formed": "[CH2]C(C)(C)CN(C)C + [H] (hydrogen atom)", "enthalpy_of_homolysis_ev": 4.440}

**CN(C)CC(C)(C)CO**

{"bond": "C-N", "radicals_formed": "[CH3] (methyl radical) + C[N]CC(C)(C)CO", "enthalpy_of_homolysis_ev": 3.307}
{"bond": "C-N", "radicals_formed": "C[N]C + [CH2]C(C)(C)CO", "enthalpy_of_homolysis_ev": 3.491}
{"bond": "C-C", "radicals_formed": "[CH2]N(C)C + C[C](C)CO", "enthalpy_of_homolysis_ev": 3.475}
{"bond": "C-C", "radicals_formed": "C[C](CO)CN(C)C + [CH3] (methyl radical)", "enthalpy_of_homolysis_ev": 3.737}
{"bond": "C-C", "radicals_formed": "C[C](C)CN(C)C + [CH2]O", "enthalpy_of_homolysis_ev": 3.681}
{"bond": "C-O", "radicals_formed": "[CH2]C(C)(C)CN(C)C + [OH] (hydroxyl radical)", "enthalpy_of_homolysis_ev": 4.251}
{"bond": "C-H", "radicals_formed": "[CH2]N(C)CC(C)(C)CO + [H] (hydrogen atom)", "enthalpy_of_homolysis_ev": 4.048}
{"bond": "C-H", "radicals_formed": "CN(C)[CH]C(C)(C)CO + [H] (hydrogen atom)", "enthalpy_of_homolysis_ev": 4.113}
{"bond": "C-H", "radicals_formed": "[CH2]C(C)(CO)CN(C)C + [H] (hydrogen atom)", "enthalpy_of_homolysis_ev": 4.375}
{"bond": "C-H", "radicals_formed": "CN(C)CC(C)(C)[CH]O + [H] (hydrogen atom)", "enthalpy_of_homolysis_ev": 4.055}
{"bond": "O-H", "radicals_formed": "CN(C)CC(C)(C)C[O] + [H] (hydrogen atom)", "enthalpy_of_homolysis_ev": 4.603}